**Calculated enthalpies of isomers (gas phase, 298.15 K)**

C11H21BFN3O2SSi (±0.3 kcal/mol):

| isomer | relative enthalpy (kcal/mol) |
| --- | --- |
| C[Si](C)(C)[C@H]1CC[C@H]([C@H](B(O)O)c2nnsn2)[C@@H](F)C1 | 0.0 |
| C[Si](C)(C)[C@H]1CC[C@H]([C@H](B(O)O)c2nnsn2)[C@H](F)C1 | 1.3 |
| C[Si](C)(C)[C@H]1CC[C@H]([C@@H](B(O)O)c2nnsn2)[C@H](F)C1 | 2.1 |
| C[Si](C)(C)[C@H]1CC[C@@H]([C@H](B(O)O)c2nnsn2)[C@H](F)C1 | 4.0 |

C6H12N2O2 (±0.5 kcal/mol):

| isomer | relative enthalpy (kcal/mol) |
| --- | --- |
| C=CCN[C@H](CN)C(=O)O | 0.0 |
| CN(/C=C/CO)CC(N)=O | 3.2 |
| CON1CC[C@H](N)CC1=O | 26.5 |
| OCN1CCC[C@H]1/C=N\O | 37.6 |

C17H21N3O3S (±1 kcal/mol):

| isomer | relative enthalpy (kcal/mol) |
| --- | --- |
| C=CCC(C)(C)c1cnc(OCCC)nc1C#CS(=O)(=O)CC#N | 0.0 |
| Nc1cccc([N+](=O)[O-])c1C#C[C@H]1CC[C@@H](NC[C@@H]2CCOC2)S1 | 20.6 |

C14H19N3O2 (±0.3 kcal/mol):

| isomer | relative enthalpy (kcal/mol) |
| --- | --- |
| C#C[C@H](OCOc1cc[nH]c1CN)[C@]12CCC[C@H]1N2 | 0.0 |
| C#C[C@H](OCOc1cc[nH]c1CN)[C@@]12CCC[C@@H]1N2 | 3.6 |

C3H6F3NOSi (±0.4 kcal/mol):

| isomer | relative enthalpy (kcal/mol) |
| --- | --- |
| N=C([SiH3])COC(F)(F)F | 0.0 |
| O/N=C(\C[SiH3])C(F)(F)F | 20.1 |
| O=N[C@H](C[SiH3])C(F)(F)F | 37.3 |

C10H9ClF2O2 (±0.7 kcal/mol):

| isomer | relative enthalpy (kcal/mol) |
| --- | --- |
| O=C(O)[C@H](Cc1ccc(Cl)cc1)C(F)F | 0.0 |
| O=C(CC(F)F)[C@H](O)c1ccc(Cl)cc1 | 17.8 |

C9H11BrN2O (±0.2 kcal/mol):

| isomer | relative enthalpy (kcal/mol) |
| --- | --- |
| CO/C(CBr)=N/Cc1ccncc1 | 0.0 |
| CO/C(CBr)=N\Cc1ccncc1 | 3.0 |

C6H12N2O3S (±0.2 kcal/mol):

| isomer | relative enthalpy (kcal/mol) |
| --- | --- |
| CC[C@H]1NC[C@@](CO)([N+](=O)[O-])S1 | 0.0 |
| CC[C@H]1NC[C@](CO)([N+](=O)[O-])S1 | 0.6 |